Geometry and vibrations, calculated (isolated molecules, Å, at the energy minimum)

**CC#C/C=N/OC(=O)Cc1ccc(Cl)cc1, C12H10ClNO2**

Vibrational wavenumbers, cm⁻¹: 0, 14, 32, 49, 64, 77, 102, 135, 166, 185, 240, 300, 304, 327, 335, 387, 394, 415, 455, 465, 502, 538, 598, 640, 647, 708, 749, 804, 829, 842, 870, 917, 953, 955, 969, 984, 1007, 1037, 1052, 1057, 1119, 1120, 1148, 1198, 1212, 1222, 1275, 1310, 1324, 1348, 1369, 1419, 1441, 1477, 1488, 1489, 1531, 1623, 1635, 1646, 1827, 2306, 3053, 3090, 3129, 3133, 3146, 3157, 3181, 3192, 3212, 3214
Zero-point energy: 120.3 kcal/mol
Entropy at 298.15 K (vibrations below 60 cm^-1 counted as 60): 543.5 J/(mol K)
Rotational constants (GHz): 0.493, 0.278, 0.190

26
CC#C/C=N/OC(=O)Cc1ccc(Cl)cc1 C12H10ClNO2
H -1.73 1.55 -0.65
H 1.60 -3.57 -4.54
C -1.09 -0.26 1.13
C 1.18 -1.00 -2.65
H -0.34 2.66 2.65
O 0.26 3.92 0.06
Cl 0.05 -1.73 4.66
H -1.95 2.85 0.54
H -0.08 -3.63 -3.98
H 1.23 -4.19 -2.93
C 0.95 -3.45 -3.67
C 1.08 -2.11 -3.12
H -1.43 -0.65 0.18
H 2.31 0.83 -2.30
H -0.91 -2.21 2.04
C -0.16 0.73 3.55
H 0.21 1.10 4.50
C -0.94 1.11 1.29
O 0.85 2.16 -1.09
C -0.04 2.81 -0.27
C -1.27 2.08 0.18
C -0.79 -1.14 2.16
C -0.47 1.60 2.51
C 1.37 0.31 -2.14
N 0.42 0.87 -1.48
C -0.32 -0.64 3.37

**CC#CCC(=O)O/N=C\C(=O)O, C7H7NO4**

Vibrational wavenumbers, cm⁻¹: 22, 38, 54, 55, 75, 128, 143, 191, 246, 294, 336, 365, 381, 403, 473, 558, 570, 655, 696, 720, 754, 799, 874, 937, 940, 950, 994, 1061, 1062, 1158, 1181, 1242, 1268, 1316, 1338, 1384, 1423, 1457, 1492, 1493, 1663, 1812, 1868, 2323, 3053, 3059, 3112, 3131, 3133, 3209, 3654
Zero-point energy: 85.1 kcal/mol
Entropy at 298.15 K (vibrations below 60 cm^-1 counted as 60): 477.2 J/(mol K)
Rotational constants (GHz): 1.002, 0.794, 0.447

19
CC#CCC(=O)O/N=C\C(=O)O C7H7NO4
C 0.79 2.59 -0.02
C 0.95 -1.80 0.45
O -1.15 0.62 -0.47
H -1.62 -2.13 -1.47
H 2.72 -0.80 0.97
C -0.66 2.77 -0.38
H 0.59 0.70 0.01
O 1.28 1.36 0.16
O 1.47 3.57 0.10
C 2.32 -1.81 0.95
N -1.61 1.94 -0.59
O -3.31 -0.07 -0.67
H -0.96 3.81 -0.47
H 2.36 -2.23 1.95
C -0.19 -1.77 0.04
H -2.23 -2.30 0.16
C -2.15 -0.32 -0.54
C -1.56 -1.71 -0.46
H 2.95 -2.42 0.30

**CC#CCC(=O)O/N=C/C(=O)OC, C8H9NO4**

Vibrational wavenumbers, cm⁻¹: 18, 25, 47, 53, 69, 92, 122, 158, 181, 198, 210, 270, 282, 296, 327, 368, 411, 441, 540, 596, 622, 746, 754, 817, 865, 895, 949, 965, 1014, 1057, 1059, 1079, 1142, 1183, 1186, 1222, 1240, 1308, 1363, 1388, 1420, 1441, 1484, 1492, 1493, 1498, 1507, 1660, 1786, 1862, 2334, 3051, 3069, 3070, 3104, 3126, 3127, 3154, 3178, 3189
Zero-point energy: 102.4 kcal/mol
Entropy at 298.15 K (vibrations below 60 cm^-1 counted as 60): 517.3 J/(mol K)
Rotational constants (GHz): 1.748, 0.278, 0.241

22
CC#CCC(=O)O/N=C/C(=O)OC C8H9NO4
H -2.16 4.67 0.46
C 1.06 2.49 -0.46
N 0.79 1.26 -0.26
H -0.25 -0.97 -0.70
C 0.16 -3.92 0.53
H 2.07 2.85 -0.62
O 0.19 4.66 -0.67
H -2.34 4.42 -1.28
H -0.05 -5.88 -0.21
H -3.21 3.35 -0.15
O 1.97 0.51 -0.27
H 0.97 -5.73 1.22
O 2.75 -1.53 -0.07
C 0.35 -1.29 0.15
O -1.24 2.97 -0.29
C 1.78 -0.84 -0.06
C 0.25 -2.73 0.36
C 0.07 -5.36 0.74
C -2.31 3.92 -0.32
C -0.03 3.49 -0.49
H -0.06 -0.74 1.00
H -0.78 -5.60 1.38

**CC#CCC(=O)O/N=C\C(=O)OC, C8H9NO4**

Vibrational wavenumbers, cm⁻¹: 25, 30, 37, 47, 79, 88, 118, 144, 162, 192, 214, 247, 280, 337, 359, 374, 456, 521, 561, 609, 618, 682, 785, 822, 862, 898, 943, 963, 1001, 1052, 1058, 1061, 1170, 1184, 1190, 1219, 1252, 1289, 1329, 1333, 1419, 1462, 1476, 1492, 1493, 1498, 1506, 1678, 1800, 1852, 2328, 3044, 3053, 3068, 3118, 3122, 3124, 3154, 3189, 3209
Zero-point energy: 102.5 kcal/mol
Entropy at 298.15 K (vibrations below 60 cm^-1 counted as 60): 512.5 J/(mol K)
Rotational constants (GHz): 0.862, 0.707, 0.450

22
CC#CCC(=O)O/N=C\C(=O)OC C8H9NO4
C 1.75 -0.76 -0.84
C 1.25 -2.07 -1.39
C -2.57 -0.71 0.56
O 2.10 -0.88 0.44
O 1.81 0.24 -1.49
O -0.62 -1.56 -0.42
H 3.34 0.79 0.52
H -2.50 -1.09 1.58
O -2.56 -2.65 -0.87
H 1.89 -2.67 -2.01
H -3.63 -0.66 0.31
H 1.66 1.04 1.06
C -1.36 1.64 0.31
H 0.21 2.74 -0.56
N 0.06 -2.49 -1.24
H -1.29 3.64 -0.36
H 2.78 0.09 2.07
C -0.64 2.90 0.10
C 2.50 0.35 1.06
C -1.93 0.59 0.46
C -1.97 -1.77 -0.34
H -0.28 3.30 1.05